**Geometry and vibrations, calculated (gas phase, Å, at the energy minimum)**

NC(=O)COc1cccc(C2CC2)c1, C11H13NO2

27
C11H13NO2
H -2.044 -2.023 -1.171
H 3.965 0.818 1.124
O 2.715 -0.131 -0.125
C 1.316 -1.602 -1.286
H 2.205 -1.982 -1.767
C -2.130 -0.019 0.711
H -4.076 0.935 0.218
H -3.177 -1.961 0.889
H 2.375 0.500 1.830
C 1.438 -0.583 -0.344
O 2.253 3.034 1.453
C 2.896 0.801 0.922
H -3.527 -0.321 -0.983
H -1.894 0.796 1.380
H 0.393 0.728 1.017
C -3.471 0.062 0.025
C -1.073 -1.611 -0.932
C 0.058 -2.108 -1.572
H -3.732 -0.709 2.091
C -0.954 -0.587 0.006
H 2.080 3.392 -1.036
C 2.468 2.221 0.575
C -3.266 -0.915 1.140
C 0.314 -0.073 0.296
N 2.411 2.491 -0.747
H -0.043 -2.901 -2.299
H 2.498 1.749 -1.416

Frequencies (harmonic, cm-1): 40, 46, 52, 72, 159, 162, 200, 256, 296, 324, 346, 373, 397, 470, 501, 527, 539, 567, 615, 624, 672, 708, 721, 795, 799, 831, 864, 868, 877, 897, 933, 964, 988, 1013, 1047, 1052, 1064, 1076, 1094, 1103, 1116, 1134, 1183, 1199, 1207, 1231, 1270, 1292, 1330, 1357, 1374, 1398, 1401, 1476, 1479, 1493, 1521, 1534, 1615, 1642, 1654, 1775, 3074, 3132, 3145, 3148, 3171, 3180, 3193, 3195, 3210, 3232, 3245, 3604, 3742
Zero-point energy: 585 kJ/mol
Entropy at 298.15 K (vibrations below 60 cm^-1 counted as 60): 474.3 J/(mol K)
Rotational constants (GHz): 1.073, 0.435, 0.342

CCO[C@H]1CO[C@H]([Si](C)(C)C)C1, C9H20O2Si

32
C9H20O2Si
C -3.459 0.636 0.065
H 3.053 -0.047 -2.901
H -0.842 0.831 -0.940
C 0.564 -0.421 0.201
H 1.517 -0.907 -2.834
C 3.232 -1.852 -0.173
H 1.557 0.846 -2.638
H 0.043 -1.312 -0.182
O 0.693 -0.528 1.626
H 3.195 1.101 1.266
H 0.195 1.709 0.198
H -3.769 1.473 0.702
C 3.155 1.188 0.180
H -5.388 0.336 -0.826
C -4.638 -0.239 -0.285
H 2.736 -2.725 -0.600
O -2.513 -0.155 0.755
Si 2.288 -0.291 -0.556
C 2.083 -0.080 -2.402
C -0.358 0.783 0.034
H -5.091 -0.642 0.618
H -3.016 1.061 -0.842
H 4.178 1.263 -0.192
H 2.646 2.121 -0.065
H -0.476 0.172 3.143
C -0.602 -0.298 2.169
H 3.298 -2.000 0.905
C -1.371 0.575 1.168
H -4.318 -1.070 -0.911
H -1.145 -1.239 2.283
H -1.695 1.523 1.609
H 4.245 -1.812 -0.575

Frequencies (harmonic, cm-1): 23, 38, 64, 76, 91, 132, 138, 154, 159, 177, 179, 188, 203, 223, 253, 284, 315, 393, 430, 477, 536, 636, 678, 702, 704, 723, 746, 764, 806, 823, 847, 865, 866, 879, 915, 925, 970, 976, 1026, 1078, 1100, 1111, 1151, 1171, 1190, 1209, 1230, 1261, 1286, 1287, 1294, 1308, 1318, 1326, 1354, 1355, 1388, 1410, 1444, 1457, 1461, 1462, 1469, 1470, 1473, 1479, 1492, 1509, 1512, 1534, 2948, 2987, 3018, 3023, 3026, 3029, 3029, 3036, 3050, 3051, 3108, 3108, 3110, 3111, 3113, 3117, 3118, 3119, 3130, 3135
Zero-point energy: 732 kJ/mol
Entropy at 298.15 K (vibrations below 60 cm^-1 counted as 60): 537.0 J/(mol K)
Rotational constants (GHz): 1.484, 0.384, 0.354